# Calculated conformers (isolated molecules, atoms numbered as in the SMILES, hydrogens last, ±0.1 kcal/mol)

## O=C/C=C/C=C\C=C\CF

conformer	shape	energy above the lowest (kcal/mol)
1	O1-C2-C3-C4 180°; C3-C4-C5-C6 -180°; C5-C6-C7-C8 -179°; C7-C8-C9-F10 123°	0.00
2	O1-C2-C3-C4 0°; C3-C4-C5-C6 -180°; C5-C6-C7-C8 -180°; C7-C8-C9-F10 0°	1.51
3	O1-C2-C3-C4 179°; C3-C4-C5-C6 174°; C5-C6-C7-C8 -44°; C7-C8-C9-F10 -2°	2.74
4	O1-C2-C3-C4 -179°; C3-C4-C5-C6 -38°; C5-C6-C7-C8 175°; C7-C8-C9-F10 -122°	3.10

## O=C/C=C/C=C/C=C\CO

conformer	shape	energy above the lowest (kcal/mol)
1	O1-C2-C3-C4 180°; C3-C4-C5-C6 180°; C5-C6-C7-C8 178°; C7-C8-C9-O10 44°; C8-C9-O10-H20 54°	0.00
2	O1-C2-C3-C4 180°; C3-C4-C5-C6 180°; C5-C6-C7-C8 179°; C7-C8-C9-O10 104°; C8-C9-O10-H20 56°	0.48
3	O1-C2-C3-C4 0°; C3-C4-C5-C6 179°; C5-C6-C7-C8 -180°; C7-C8-C9-O10 -121°; C8-C9-O10-H20 57°	1.03
4	O1-C2-C3-C4 -1°; C3-C4-C5-C6 180°; C5-C6-C7-C8 -178°; C7-C8-C9-O10 -136°; C8-C9-O10-H20 -174°	1.89
5	O1-C2-C3-C4 -180°; C3-C4-C5-C6 -19°; C5-C6-C7-C8 178°; C7-C8-C9-O10 125°; C8-C9-O10-H20 -58°	2.34

## O=C/C=C/C=C\C=C\CO

conformer	shape	energy above the lowest (kcal/mol)
1	O1-C2-C3-C4 -180°; C3-C4-C5-C6 -180°; C5-C6-C7-C8 -180°; C7-C8-C9-O10 122°; C8-C9-O10-H20 -58°	0.00
2	O1-C2-C3-C4 -180°; C3-C4-C5-C6 180°; C5-C6-C7-C8 -179°; C7-C8-C9-O10 -116°; C8-C9-O10-H20 -68°	1.34
3	O1-C2-C3-C4 0°; C3-C4-C5-C6 180°; C5-C6-C7-C8 180°; C7-C8-C9-O10 -122°; C8-C9-O10-H20 59°	1.50
4	O1-C2-C3-C4 1°; C3-C4-C5-C6 180°; C5-C6-C7-C8 180°; C7-C8-C9-O10 -5°; C8-C9-O10-H20 -66°	1.78
5	O1-C2-C3-C4 1°; C3-C4-C5-C6 -180°; C5-C6-C7-C8 -180°; C7-C8-C9-O10 117°; C8-C9-O10-H20 65°	2.97

## O=C/C=C/C=C/C=C/Cc1ccccc1

conformer	shape	energy above the lowest (kcal/mol)
1	O1-C2-C3-C4 -180°; C3-C4-C5-C6 -180°; C5-C6-C7-C8 -180°; C7-C8-C9-C10 0°; C8-C9-C10-C11 89°	0.00
2	O1-C2-C3-C4 -179°; C3-C4-C5-C6 -179°; C5-C6-C7-C8 -179°; C7-C8-C9-C10 -117°; C8-C9-C10-C11 -124°	0.32
3	O1-C2-C3-C4 -180°; C3-C4-C5-C6 -180°; C5-C6-C7-C8 -179°; C7-C8-C9-C10 120°; C8-C9-C10-C11 103°	0.39
4	O1-C2-C3-C4 0°; C3-C4-C5-C6 -180°; C5-C6-C7-C8 -180°; C7-C8-C9-C10 0°; C8-C9-C10-C11 89°	1.81
5	O1-C2-C3-C4 0°; C3-C4-C5-C6 180°; C5-C6-C7-C8 -180°; C7-C8-C9-C10 120°; C8-C9-C10-C11 -75°	2.20